## Geometry and vibrations (computed, gas phase, Å, at the energy minimum)

### C=CCC(OC)(OC)N(C)C, C8H17NO2

28
C8H17NO2
C 0.009 -3.236 0.247
C 0.650 -2.076 0.110
C 0.419 -0.885 0.984
C 0.186 0.423 0.213
O 1.240 0.705 -0.674
C 2.520 0.794 -0.076
O 0.102 1.391 1.230
C -0.128 2.717 0.775
N -1.009 0.485 -0.600
C -2.213 0.126 0.125
C -0.972 -0.147 -1.910
H -0.751 -3.371 1.006
H 0.224 -4.077 -0.396
H 1.398 -1.972 -0.669
H 1.280 -0.723 1.635
H -0.433 -1.052 1.640
H 2.490 1.392 0.834
H 3.162 1.276 -0.807
H 2.927 -0.193 0.156
H -0.056 3.347 1.657
H 0.622 3.018 0.044
H -1.114 2.815 0.324
H -3.076 0.499 -0.427
H -2.205 0.592 1.107
H -2.334 -0.958 0.247
H -0.085 0.163 -2.451
H -1.850 0.189 -2.462
H -1.001 -1.241 -1.861

Frequencies (harmonic, cm-1): 64, 67, 95, 108, 129, 158, 175, 190, 213, 250, 262, 267, 302, 353, 391, 392, 408, 440, 504, 559, 582, 683, 770, 872, 935, 949, 977, 1012, 1024, 1069, 1080, 1103, 1118, 1131, 1166, 1184, 1187, 1191, 1196, 1223, 1238, 1268, 1289, 1319, 1339, 1354, 1439, 1460, 1463, 1470, 1476, 1485, 1490, 1498, 1509, 1510, 1517, 1522, 1530, 1535, 1693, 2969, 2998, 3025, 3042, 3054, 3076, 3078, 3096, 3109, 3115, 3132, 3140, 3143, 3146, 3155, 3168, 3233
Zero-point energy: 155.6 kcal/mol
Entropy at 298.15 K (vibrations below 60 cm^-1 counted as 60): 476.7 J/(mol K)
Rotational constants (GHz): 1.355, 0.968, 0.778

### C[C@H]1N[C@H]2CCCCC[C@H](Cl)[C@H]12, C10H18ClN

30
C10H18ClN
C 0.003 -3.316 0.954
C -0.562 -1.928 1.124
N 0.141 -1.079 2.116
C 0.052 0.100 1.216
C 1.313 0.931 1.191
C 1.240 2.201 0.352
C 0.998 1.990 -1.145
C -0.471 1.815 -1.583
C -0.875 0.423 -2.071
C -1.287 -0.579 -1.004
Cl -2.836 -0.034 -0.248
C -0.245 -0.871 0.051
H -0.460 -3.820 0.103
H 1.079 -3.264 0.793
H -0.179 -3.921 1.842
H -1.641 -1.968 1.298
H -0.346 -0.969 2.996
H -0.821 0.727 1.426
H 1.551 1.197 2.224
H 2.134 0.299 0.840
H 0.462 2.861 0.748
H 2.184 2.735 0.477
H 1.398 2.860 -1.667
H 1.595 1.141 -1.490
H -0.660 2.503 -2.408
H -1.144 2.126 -0.782
H -1.708 0.512 -2.768
H -0.045 -0.022 -2.629
H -1.554 -1.517 -1.491
H 0.684 -1.131 -0.466

Frequencies (harmonic, cm-1): 55, 68, 114, 156, 184, 198, 236, 244, 265, 332, 374, 386, 403, 428, 472, 508, 576, 632, 698, 740, 792, 835, 855, 864, 900, 929, 957, 979, 999, 1010, 1043, 1056, 1080, 1101, 1112, 1122, 1133, 1148, 1172, 1199, 1205, 1221, 1244, 1276, 1277, 1283, 1294, 1322, 1348, 1362, 1376, 1377, 1382, 1391, 1393, 1399, 1406, 1410, 1447, 1481, 1487, 1491, 1493, 1499, 1503, 1504, 3017, 3018, 3021, 3021, 3024, 3025, 3031, 3038, 3040, 3063, 3068, 3070, 3072, 3081, 3088, 3105, 3120, 3525
Zero-point energy: 169.6 kcal/mol
Entropy at 298.15 K (vibrations below 60 cm^-1 counted as 60): 449.4 J/(mol K)
Rotational constants (GHz): 0.941, 0.746, 0.521

### C[C@H]1N[C@H]2CCCCC[C@H](Cl)[C@@H]12, C10H18ClN

30
C10H18ClN
C 2.985 -0.119 -0.400
C 1.879 -0.052 -1.431
N 1.254 -1.397 -1.629
C -0.005 -0.944 -0.962
C -0.173 -1.648 0.378
C -1.536 -1.526 1.052
C -1.907 -0.146 1.590
C -2.121 0.916 0.500
C -1.025 1.974 0.413
C 0.377 1.426 0.197
Cl 1.468 2.852 -0.026
C 0.505 0.528 -1.009
H 2.626 -0.546 0.536
H 3.406 0.864 -0.198
H 3.772 -0.773 -0.774
H 2.263 0.388 -2.351
H 1.089 -1.571 -2.613
H -0.898 -1.116 -1.568
H 0.019 -2.703 0.173
H 0.615 -1.335 1.068
H -1.564 -2.239 1.878
H -2.310 -1.845 0.347
H -2.821 -0.250 2.176
H -1.139 0.189 2.293
H -3.059 1.443 0.679
H -2.238 0.426 -0.469
H -1.022 2.571 1.327
H -1.245 2.657 -0.409
H 0.752 0.934 1.093
H 0.055 1.041 -1.862

Frequencies (harmonic, cm-1): 79, 108, 145, 176, 192, 222, 237, 258, 271, 318, 351, 379, 427, 446, 466, 480, 524, 720, 738, 781, 803, 812, 847, 862, 896, 916, 924, 948, 1003, 1027, 1035, 1042, 1048, 1074, 1110, 1118, 1134, 1162, 1172, 1184, 1212, 1237, 1242, 1264, 1269, 1280, 1291, 1326, 1335, 1347, 1362, 1370, 1384, 1391, 1396, 1400, 1412, 1420, 1425, 1486, 1491, 1493, 1499, 1501, 1505, 1509, 3013, 3022, 3031, 3036, 3038, 3040, 3047, 3050, 3066, 3067, 3069, 3079, 3080, 3087, 3106, 3121, 3139, 3525
Zero-point energy: 170.0 kcal/mol
Entropy at 298.15 K (vibrations below 60 cm^-1 counted as 60): 439.1 J/(mol K)
Rotational constants (GHz): 0.968, 0.773, 0.497

### C[C@H]1N[C@@H]2CCCCC[C@H](Cl)[C@@H]12, C10H18ClN

30
C10H18ClN
C -2.931 -1.242 0.580
C -1.503 -1.487 1.021
N -0.710 -2.335 0.094
C -0.071 -1.138 -0.504
C 1.402 -1.297 -0.811
C 2.145 -0.002 -1.142
C 2.261 0.975 0.042
C 1.319 2.184 0.010
C -0.138 1.937 -0.365
C -0.987 1.073 0.555
Cl -1.168 1.859 2.172
C -0.495 -0.341 0.749
H -2.977 -0.881 -0.449
H -3.424 -0.513 1.225
H -3.496 -2.173 0.635
H -1.495 -1.866 2.043
H -1.272 -2.882 -0.548
H -0.604 -0.772 -1.392
H 1.504 -2.000 -1.643
H 1.870 -1.769 0.056
H 1.677 0.494 -1.997
H 3.147 -0.276 -1.473
H 3.277 1.371 0.078
H 2.133 0.423 0.973
H 1.358 2.692 0.975
H 1.707 2.894 -0.724
H -0.191 1.475 -1.355
H -0.636 2.904 -0.456
H -1.998 1.062 0.155
H 0.296 -0.367 1.494

Frequencies (harmonic, cm-1): 53, 103, 146, 170, 212, 221, 248, 261, 293, 325, 366, 370, 401, 446, 492, 512, 574, 672, 731, 751, 773, 821, 851, 870, 893, 910, 946, 980, 1012, 1020, 1031, 1054, 1069, 1096, 1113, 1127, 1141, 1150, 1164, 1191, 1220, 1230, 1254, 1260, 1280, 1290, 1303, 1322, 1334, 1348, 1364, 1372, 1388, 1393, 1403, 1404, 1417, 1422, 1428, 1479, 1490, 1493, 1502, 1505, 1506, 1515, 2977, 3024, 3025, 3026, 3028, 3035, 3046, 3061, 3068, 3073, 3077, 3082, 3088, 3094, 3104, 3107, 3115, 3510
Zero-point energy: 170.2 kcal/mol
Entropy at 298.15 K (vibrations below 60 cm^-1 counted as 60): 439.5 J/(mol K)
Rotational constants (GHz): 0.896, 0.833, 0.490

### CN(CBr)C(=O)CS, C4H8BrNOS

16
C4H8BrNOS
C 1.843 -0.863 -0.320
N 0.585 -0.247 0.075
C 0.130 -0.487 1.382
Br -0.763 -2.259 1.593
C -0.244 0.220 -0.922
O 0.124 0.284 -2.078
C -1.631 0.689 -0.536
S -1.610 2.315 0.272
H 2.190 -0.390 -1.231
H 1.712 -1.931 -0.498
H 2.570 -0.718 0.475
H 0.961 -0.531 2.075
H -0.604 0.237 1.707
H -2.121 0.008 0.158
H -2.211 0.737 -1.452
H -0.931 2.936 -0.699

Frequencies (harmonic, cm-1): 52, 58, 80, 90, 119, 193, 241, 308, 351, 427, 467, 561, 595, 681, 761, 776, 840, 909, 1005, 1029, 1122, 1150, 1173, 1254, 1267, 1278, 1344, 1432, 1455, 1482, 1500, 1516, 1527, 1742, 2703, 3044, 3087, 3120, 3136, 3160, 3181, 3216
Zero-point energy: 76.4 kcal/mol
Entropy at 298.15 K (vibrations below 60 cm^-1 counted as 60): 430.2 J/(mol K)
Rotational constants (GHz): 1.586, 0.668, 0.540

### NC(=O)[C@H]1CCC=C1c1ccc([N+](=O)[O-])cc1, C12H12N2O3

29
C12H12N2O3
N -0.005 2.805 -0.527
C 0.698 2.034 -1.400
O 0.707 2.241 -2.598
C 1.549 0.937 -0.767
C 2.829 1.527 -0.128
C 2.536 1.618 1.379
C 1.415 0.635 1.564
C 0.878 0.241 0.398
C -0.254 -0.675 0.206
C -0.850 -0.801 -1.055
C -1.934 -1.646 -1.252
C -2.415 -2.370 -0.176
N -3.561 -3.263 -0.374
O -4.035 -3.338 -1.498
O -3.974 -3.878 0.599
C -1.845 -2.281 1.087
C -0.765 -1.435 1.267
H -0.159 2.488 0.413
H -0.625 3.493 -0.914
H 1.790 0.256 -1.581
H 3.105 2.483 -0.570
H 3.650 0.833 -0.298
H 3.407 1.375 1.986
H 2.218 2.622 1.673
H 1.070 0.323 2.540
H -0.474 -0.233 -1.894
H -2.403 -1.747 -2.218
H -2.246 -2.871 1.896
H -0.307 -1.371 2.244

Frequencies (harmonic, cm-1): 30, 43, 48, 60, 89, 119, 150, 190, 242, 254, 278, 291, 343, 365, 416, 427, 482, 503, 522, 536, 585, 615, 638, 688, 699, 716, 759, 776, 817, 844, 850, 861, 876, 893, 906, 939, 988, 993, 1000, 1015, 1032, 1056, 1077, 1103, 1129, 1135, 1177, 1209, 1217, 1265, 1279, 1308, 1320, 1326, 1343, 1350, 1360, 1379, 1385, 1442, 1489, 1507, 1538, 1582, 1620, 1644, 1649, 1667, 1764, 3029, 3070, 3085, 3097, 3126, 3192, 3196, 3202, 3235, 3236, 3593, 3727
Zero-point energy: 142.9 kcal/mol
Entropy at 298.15 K (vibrations below 60 cm^-1 counted as 60): 515.1 J/(mol K)
Rotational constants (GHz): 1.082, 0.239, 0.208